**Geometry and vibrations, computed (gas phase, Å, at the energy minimum)**

O=C/C(=C\c1ccc(C(F)(F)F)cc1)C1CC1, C13H11F3O

Harmonic vibrations (cm^-1): 5, 36, 40, 51, 62, 115, 151, 172, 191, 213, 268, 285, 336, 382, 407, 411, 443, 466, 515, 528, 585, 605, 638, 660, 669, 731, 764, 777, 796, 834, 851, 861, 864, 904, 933, 955, 982, 996, 1020, 1036, 1050, 1082, 1090, 1104, 1128, 1132, 1180, 1191, 1202, 1207, 1209, 1235, 1264, 1319, 1340, 1352, 1359, 1418, 1438, 1443, 1474, 1517, 1554, 1617, 1665, 1675, 1733, 2984, 3148, 3153, 3157, 3183, 3186, 3191, 3211, 3214, 3236, 3249
Zero-point energy: 132.1 kcal/mol
Entropy at 298.15 K (vibrations below 60 cm^-1 counted as 60): 525.9 J/(mol K)
Rotational constants (GHz): 1.274, 0.179, 0.169

28
C13H11F3O
O -1.583 2.173 -2.437
C -1.249 1.402 -1.564
C -0.634 0.083 -1.846
C -0.162 -0.692 -0.849
C 0.007 -0.313 0.562
C 0.547 0.919 0.942
C 0.699 1.244 2.284
C 0.320 0.332 3.261
C 0.526 0.655 4.710
F 0.507 1.972 4.937
F 1.707 0.200 5.154
F -0.416 0.102 5.482
C -0.194 -0.911 2.901
C -0.339 -1.230 1.560
C -0.645 -0.321 -3.270
C 0.618 -0.154 -4.083
C 0.093 -1.526 -3.772
H -1.442 1.635 -0.507
H 0.131 -1.708 -1.090
H 0.872 1.617 0.184
H 1.113 2.200 2.568
H -0.481 -1.618 3.664
H -0.741 -2.194 1.278
H -1.552 -0.055 -3.793
H 0.520 0.224 -5.088
H 1.497 0.171 -3.548
H 0.651 -2.126 -3.071
H -0.370 -2.084 -4.571

O=C/C=C(/CC(=O)O)C1CC1, C8H10O3

Harmonic vibrations (cm^-1): 34, 46, 62, 113, 134, 174, 235, 264, 285, 352, 376, 467, 511, 583, 602, 657, 717, 751, 806, 835, 869, 905, 942, 955, 984, 1021, 1060, 1092, 1099, 1129, 1139, 1161, 1199, 1209, 1218, 1232, 1309, 1325, 1402, 1414, 1438, 1456, 1474, 1516, 1684, 1735, 1819, 2997, 3056, 3106, 3143, 3150, 3168, 3170, 3232, 3245, 3771
Zero-point energy: 105.5 kcal/mol
Entropy at 298.15 K (vibrations below 60 cm^-1 counted as 60): 442.1 J/(mol K)
Rotational constants (GHz): 1.540, 0.689, 0.537

21
C8H10O3
O 0.125 3.075 2.477
C -0.228 2.127 1.804
C 0.716 1.343 0.998
C 0.381 0.307 0.212
C 1.459 -0.473 -0.484
C 1.538 -1.904 -0.012
O 0.875 -2.404 0.857
O 2.480 -2.583 -0.696
C -1.015 -0.161 -0.027
C -2.120 0.776 -0.419
C -1.549 -0.170 -1.437
H -1.279 1.806 1.797
H 1.755 1.634 1.106
H 2.439 -0.022 -0.333
H 1.285 -0.502 -1.562
H 2.487 -3.478 -0.334
H -1.293 -1.016 0.574
H -3.108 0.578 -0.031
H -1.876 1.821 -0.534
H -2.142 -1.016 -1.748
H -0.930 0.264 -2.209

O=C/C=C(\c1ccc(C(F)(F)F)cc1)C1CC1, C13H11F3O

Harmonic vibrations (cm^-1): 11, 31, 37, 49, 79, 112, 136, 157, 197, 227, 260, 267, 307, 366, 402, 412, 429, 444, 504, 533, 584, 606, 635, 639, 675, 742, 762, 788, 808, 835, 853, 861, 872, 904, 943, 980, 994, 1016, 1024, 1039, 1053, 1087, 1090, 1120, 1126, 1133, 1165, 1179, 1201, 1206, 1208, 1212, 1244, 1312, 1339, 1341, 1358, 1418, 1428, 1436, 1473, 1515, 1555, 1617, 1663, 1676, 1734, 2971, 3148, 3155, 3159, 3186, 3190, 3190, 3210, 3214, 3238, 3251
Zero-point energy: 132.0 kcal/mol
Entropy at 298.15 K (vibrations below 60 cm^-1 counted as 60): 527.2 J/(mol K)
Rotational constants (GHz): 0.830, 0.226, 0.197

28
C13H11F3O
O 0.051 -4.137 -1.251
C 0.111 -2.947 -1.016
C -1.076 -2.086 -0.989
C -1.061 -0.780 -0.667
C 0.169 -0.078 -0.216
C 0.656 1.020 -0.931
C 1.783 1.701 -0.496
C 2.426 1.298 0.670
C 3.605 2.079 1.170
F 4.403 1.340 1.947
F 3.219 3.136 1.901
F 4.350 2.556 0.167
C 1.949 0.216 1.397
C 0.824 -0.468 0.952
C -2.281 0.066 -0.670
C -3.663 -0.509 -0.646
C -3.108 0.132 0.595
H 1.082 -2.462 -0.830
H -1.997 -2.567 -1.292
H 0.162 1.330 -1.841
H 2.165 2.539 -1.062
H 2.452 -0.093 2.301
H 0.446 -1.308 1.518
H -2.161 1.014 -1.178
H -4.429 0.022 -1.191
H -3.772 -1.582 -0.641
H -2.815 -0.526 1.399
H -3.490 1.094 0.899